Computed electron affinities of radicals (gas phase, 298.15 K, ±2 kJ/mol)

radical: anion | electron affinity (kJ/mol)
COC(=O)[CH]NC(=O)C(N)N: COC(=O)[CH-]NC(=O)C(N)N | 157
COC(=O)C[N]C(=O)C(N)N: COC(=O)C[N-]C(=O)C(N)N | 302
COC(=O)CNC(=O)[C](N)N: COC(=O)CNC(=O)[C-](N)N | 83
COC(=O)CNC(=O)C([NH])N: COC(=O)CNC(=O)C([NH-])N | 162
[C]#CCC=COCBr: [C-]#CCC=COCBr | 305
CC(C)C(C[O])NC(=O)c1ccccc1: CC(C)C(C[O-])NC(=O)c1ccccc1 | 267
CC(C)C(CO)[N]C(=O)c1ccccc1: CC(C)C(CO)[N-]C(=O)c1ccccc1 | 323
CC(C)(C)[C]([Si](C)(C)c1ncn[nH]1)S(N)(=O)=O: CC(C)(C)[C-]([Si](C)(C)c1ncn[nH]1)S(N)(=O)=O | 277
CC(C)(C)C([Si](C)(C)C1=NC=N[N]1)S(N)(=O)=O: CC(C)(C)C([Si](C)(C)c1ncn[n-]1)S(N)(=O)=O | 395
CC(C)(C)C([Si](C)(C)c1ncn[nH]1)S([NH])(=O)=O: CC(C)(C)C([Si](C)(C)c1ncn[nH]1)S([NH-])(=O)=O | 369
[CH2]C(=O)NCC(C)NC(C)=O: [CH2-]C(=O)NCC(C)NC(C)=O | 211
CC(=O)[N]CC(C)NC(C)=O: CC(=O)[N-]CC(C)NC(C)=O | 315
CC(=O)[N]C(C)CNC(C)=O: CC(=O)[N-]C(C)CNC(C)=O | 320
[CH2]C(=O)NC(C)CNC(C)=O: [CH2-]C(=O)NC(C)CNC(C)=O | 203
[NH]c1ccc2nc([N+](=O)[O-])[nH]c2c1: [NH-]c1ccc2nc([N+](=O)[O-])[nH]c2c1 | 248
Nc1ccc2c(c1)[N]C([N+](=O)[O-])=N2: Nc1ccc2nc([N+](=O)[O-])[n-]c2c1 | 331